## Calculated proton affinities (isolated molecules, 298.15 K, from a machine-learned potential, ±2 kJ/mol)

### O=C(Cc1cccs1)OCCCl

| ion formed | atom | proton affinity (kJ/mol) |
| --- | --- | --- |
| [OH+]=C(Cc1cccs1)OCCCl | O | 852.8 |
| O=C(Cc1cccs1)[OH+]CCCl | O | 783.9 |

### O=C(Cc1ccncc1)OCBr

| ion formed | atom | proton affinity (kJ/mol) |
| --- | --- | --- |
| O=C(Cc1cc[nH+]cc1)OCBr | N | 941.4 |
| [OH+]=C(Cc1ccncc1)OCBr | O | 808.0 |

### O=C(O)CC(=O)OCBr

| ion formed | atom | proton affinity (kJ/mol) |
| --- | --- | --- |
| O=C(O)CC(=[OH+])OCBr | O | 838.0 |
| O=C(CC(O)=[OH+])OCBr | O | 835.8 |

### O=C(O)CC(=O)OCC(F)(F)F

| ion formed | atom | proton affinity (kJ/mol) |
| --- | --- | --- |
| O=C(O)CC(=[OH+])OCC(F)(F)F | O | 829.5 |
| O=C(CC(O)=[OH+])OCC(F)(F)F | O | 828.8 |

### O=C(O)CC(=O)OCC1CC1

| ion formed | atom | proton affinity (kJ/mol) |
| --- | --- | --- |
| O=C(O)CC(=[OH+])OCC1CC1 | O | 874.2 |

### O=C(O)CC(=O)OCCc1ccccc1

| ion formed | atom | proton affinity (kJ/mol) |
| --- | --- | --- |
| O=C(O)CC(=[OH+])OCCc1ccccc1 | O | 882.2 |

### O=C(O)CC(=O)OCS

| ion formed | atom | proton affinity (kJ/mol) |
| --- | --- | --- |
| O=C(O)CC(=[OH+])OCS | O | 852.7 |
| O=C(O)CC(=O)OC[SH2+] | S | 804.7 |

### O=C(O)CCC(=O)OC[N+](=O)[O-]

| ion formed | atom | proton affinity (kJ/mol) |
| --- | --- | --- |
| O=C(CCC(O)=[OH+])OC[N+](=O)[O-] | O | 841.6 |